**Geometry (calculated, isolated molecules, Å, at the energy minimum)**

17
C5H7N3O2
N 1.49 -0.61 -2.20
H -1.24 1.51 1.17
C 0.76 1.66 0.44
H -0.11 2.47 2.17
C -1.54 -2.13 0.04
C 0.07 -0.59 -0.57
O 1.52 2.58 0.28
O -0.89 -0.87 0.30
H -0.82 -2.94 0.10
N 0.80 0.58 -0.47
H 2.39 1.25 -1.75
H -0.05 0.68 2.16
C -0.22 1.57 1.57
C 1.67 0.49 -1.54
H -2.00 -2.12 -0.94
H -2.29 -2.22 0.82
N 0.45 -1.31 -1.58

Structure: COc1nncn1C(C)=O

17
C5H7N3O2
H -0.72 -2.87 1.04
H 2.32 0.39 0.41
H 1.41 2.81 -0.28
N -0.40 1.92 0.09
N -2.35 0.61 0.49
N -1.63 -0.53 0.34
O 0.40 -1.52 -0.08
C 1.76 0.93 -0.36
H -2.31 2.64 0.48
C -0.36 -0.43 0.07
H 1.96 0.41 -1.31
C -1.71 1.75 0.36
O 2.19 2.26 -0.44
C 0.30 0.82 -0.06
H 0.49 -3.53 -0.10
H -1.06 -2.87 -0.70
C -0.28 -2.78 0.05

Structure: COc1nncnc1CO